# Reaction enthalpies from bond strengths, computed (gas phase, 298.15 K, bond dissociation enthalpies in kJ/mol, machine-learned potential, ±1.8 kJ/mol)

CC1CC(O)CO1 + [H][H] → OC1CCOC1 + C
Broken: C-C in CC1CC(O)CO1 360, H-H in [H][H] 435
Formed: C-H in OC1CCOC1 391, C-H in C 438
ΔH = 795 - 829 = -34 kJ/mol